**Computed reaction energies (isolated molecules, 298.15 K, from a machine-learned potential, ±1.1 kcal/mol)**

reaction: type; ΔH (kcal/mol); ΔG (kcal/mol)
CN(CC#N)C1(C(=O)O)NCCCN1 + Nc1ccsn1 → CN(CC#N)C1(C(=O)Nc2ccsn2)NCCCN1 + water, O: reverse of the hydrolysis of the C(=O)-N bond; -5.9; -3.6
CN(CC#N)C1(C(=O)Nc2ccsn2)NCCC(Cl)N1 + hydrogen chloride, Cl → CN(CC#N)C1(C(=O)Nc2ccsn2)NCCCN1 + chlorine, ClCl: reverse of the chlorination of a saturated carbon; 32.4; 31.9
CN(CC(C(F)F)C(OC(=O)O)OC(F)(F)F)c1cccc(Cl)c1 + hydrogen chloride, Cl → CN(CC(C(F)F)C(OC(=O)O)OC(F)(F)F)c1ccccc1 + chlorine, ClCl: reverse of the chlorination of the aromatic ring; 29.9; 29.0
CN(CC(C(OC(=O)O)OC(F)(F)F)C(F)(F)Cl)c1ccccc1 + hydrogen chloride, Cl → CN(CC(C(F)F)C(OC(=O)O)OC(F)(F)F)c1ccccc1 + chlorine, ClCl: reverse of the chlorination of a saturated carbon; 27.9; 26.4
CN(CC(Cl)(CCCO)n1ncnn1)c1cc[nH]c1 + hydrogen chloride, Cl → CN(CC(CCCO)n1ncnn1)c1cc[nH]c1 + chlorine, ClCl: reverse of the chlorination of a saturated carbon; 25.4; 23.2
CN(CC(CCCO)n1ncnn1)c1c[nH]cc1[N+](=O)[O-] + water, O → CN(CC(CCCO)n1ncnn1)c1cc[nH]c1 + nitric acid, O[N+](=O)[O-]: reverse of the nitration of the aromatic ring with nitric acid; 28.9; 25.8